## Computed proton affinities (gas phase, 298.15 K, ±2 kJ/mol)

### Cc1ncccc1CN

{"ion_formed": "Cc1[nH+]cccc1CN", "atom": "N", "proton_affinity_kj_per_mol": 967}
{"ion_formed": "Cc1ncccc1C[NH3+]", "atom": "N", "proton_affinity_kj_per_mol": 909}

### Cc1ncccc1Cc1ccccc1

{"ion_formed": "Cc1[nH+]cccc1Cc1ccccc1", "atom": "N", "proton_affinity_kj_per_mol": 967}

### Cc1ncccc1O

{"ion_formed": "Cc1[nH+]cccc1O", "atom": "N", "proton_affinity_kj_per_mol": 950}
{"ion_formed": "Cc1ncccc1[OH2+]", "atom": "O", "proton_affinity_kj_per_mol": 726}

### Cc1ncccc1[N+](=O)[O-]

{"ion_formed": "Cc1[nH+]cccc1[N+](=O)[O-]", "atom": "N", "proton_affinity_kj_per_mol": 892}

### Clc1cccnc1-c1ccccc1

{"ion_formed": "Clc1ccc[nH+]c1-c1ccccc1", "atom": "N", "proton_affinity_kj_per_mol": 941}

### Clc1cccnc1Cc1ccccc1

{"ion_formed": "Clc1ccc[nH+]c1Cc1ccccc1", "atom": "N", "proton_affinity_kj_per_mol": 952}